Conformers, computed (isolated molecules, atoms numbered as in the SMILES, hydrogens last, ±0.1 kcal/mol)

**CCO[C@H]1CCC[C@H]2CCSC[C@@H]2CC1**

conformer	shape	energy above the lowest (kcal/mol)
1	C1-C2-O3-C4 179°; C2-O3-C4-C5 154°; C7 on C8 equatorial; C14 on C13 equatorial	0.00
2	C1-C2-O3-C4 168°; C2-O3-C4-C5 65°; C7 on C8 equatorial; C14 on C13 equatorial	0.31
3	C1-C2-O3-C4 -84°; C2-O3-C4-C5 153°; C7 on C8 equatorial; C14 on C13 equatorial	1.06
4	C1-C2-O3-C4 85°; C2-O3-C4-C5 84°; C7 on C8 equatorial; C14 on C13 equatorial	1.79

**CCO[C@H]1CCC[C@@H]2CCSC[C@H]2CC1**

conformer	shape	energy above the lowest (kcal/mol)
1	C1-C2-O3-C4 175°; C2-O3-C4-C5 157°; C7 on C8 equatorial; C14 on C13 equatorial	0.00
2	C1-C2-O3-C4 -175°; C2-O3-C4-C5 170°; C7 on C8 equatorial; C14 on C13 equatorial	0.38
3	C1-C2-O3-C4 -84°; C2-O3-C4-C5 156°; C7 on C8 equatorial; C14 on C13 equatorial	1.06
4	C1-C2-O3-C4 -64°; C2-O3-C4-C5 175°; C7 on C8 equatorial; C14 on C13 equatorial	1.76
5	C1-C2-O3-C4 74°; C2-O3-C4-C5 117°; C7 on C8 equatorial; C14 on C13 equatorial	1.95